## Geometry and vibrations of N#CCC/C=C/C1CC1, C8H11N, computed (gas phase, Å, at the energy minimum)

Frequencies (harmonic, cm-1): 38, 42, 104, 121, 186, 226, 329, 358, 388, 416, 546, 578, 775, 804, 816, 838, 855, 885, 932, 974, 991, 1017, 1048, 1054, 1082, 1107, 1132, 1141, 1204, 1208, 1231, 1248, 1318, 1334, 1367, 1379, 1414, 1473, 1480, 1492, 1516, 1723, 2298, 3047, 3063, 3098, 3113, 3131, 3146, 3148, 3154, 3158, 3235, 3248
Zero-point energy: 448.7 kJ/mol
Entropy at 298.15 K (vibrations below 60 cm^-1 counted as 60): 405.7 J/(mol K)
Rotational constants (GHz): 2.688, 0.921, 0.769

20
C8H11N
C -1.0740 -1.6240 -0.5902
H -0.9441 2.4164 0.0436
H -0.1071 -0.1582 1.5202
H -0.8391 2.2543 1.7934
H 1.6242 1.9113 1.6333
H -0.1585 -3.0554 -2.0356
H 0.9095 -1.6476 -1.5733
C 0.0727 -2.2814 -1.3203
H 0.5441 -2.1479 0.8408
H -0.5541 -3.5307 0.4101
N 2.2050 1.8327 -1.4535
H 1.1229 3.4715 0.9967
C -0.4002 1.9251 0.8502
C -1.0262 -0.1638 -0.3614
C 1.7145 2.0842 -0.4374
H -2.0531 -2.0122 -0.8386
C -0.1606 -2.5639 0.1378
H -1.4282 0.4533 -1.1601
C 1.0623 2.3960 0.8348
C -0.5101 0.4403 0.7095